Enthalpies of isomers, computed (isolated molecules, 298.15 K):

C8H12O2 (±0.2 kcal/mol):

| isomer | enthalpy above the lowest of these (kcal/mol) |
| --- | --- |
| C=CO[C@H](/C=C/C)C(C)=O | 0.0 |
| C=CO[C@H](/C=C\C)C(C)=O | 1.0 |

C15H21NSi (±0.7 kcal/mol):

| isomer | enthalpy above the lowest of these (kcal/mol) |
| --- | --- |
| C[Si](C)(C)[C@H]1CC[C@@H](c2ccc(C#N)cc2)C1 | 0.0 |
| C[Si](C)(C)[C@H](Cc1cc[nH]c1)c1ccccc1 | 1.4 |
| C[Si](C)(C)[C@@H]1C=C[C@@H](c2ccc(N)cc2)C=C1 | 12.0 |

C21H32N2 (±0.3 kcal/mol):

| isomer | enthalpy above the lowest of these (kcal/mol) |
| --- | --- |
| c1cc2c(cn1)CCC[C@H]2CCC[C@@H]1CC[C@H]2CCC[C@H]2NC1 | 0.0 |
| c1cc2c(cn1)CCC[C@H]2CCC[C@H]1CC[C@@H]2CCC[C@@H]2NC1 | 0.4 |
| c1cc2c(cn1)CCC[C@H]2CCC[C@H]1CC[C@@H]2CCC[C@H]2NC1 | 1.1 |
| c1cc2c(cn1)CCC[C@H]2CCC[C@H]1CC[C@H]2CCC[C@@H]2NC1 | 1.6 |

C10H14O2S (±0.2 kcal/mol):

| isomer | enthalpy above the lowest of these (kcal/mol) |
| --- | --- |
| CSC[C@H](O)[C@H](O)c1ccccc1 | 0.0 |
| CSC[C@H](O)[C@@H](O)c1ccccc1 | 0.4 |

C11H15NO2 (±0.6 kcal/mol):

| isomer | enthalpy above the lowest of these (kcal/mol) |
| --- | --- |
| CC(=O)NCOCCc1ccccc1 | 0.0 |
| CCc1cccc(NC(=O)COC)c1 | 3.8 |
| COC[C@H](NC(C)=O)c1ccccc1 | 5.6 |
| ON1CCO[C@H](Cc2ccccc2)C1 | 46.6 |
| C=C[C@H](CC(C)=O)OC/C=C/CC#N | 48.0 |
| COC/C(CCc1ccccc1)=N/O | 51.1 |

C9H19BN2O3S (±0.3 kcal/mol):

| isomer | enthalpy above the lowest of these (kcal/mol) |
| --- | --- |
| CC(=O)[C@H]1[C@H](C)CS[C@H](B(O)O)[C@@]1(C)NN | 0.0 |
| CC(=O)[C@H]1[C@@H](C)CS[C@H](B(O)O)[C@@]1(C)NN | 0.1 |
| CC(=O)[C@H]1[C@H](C)CS[C@@H](B(O)O)[C@@]1(C)NN | 1.8 |